Reaction thermochemistry (computed, isolated molecules, 298.15 K, from a machine-learned potential, ±3 kJ/mol):

| reaction | reaction enthalpy (kJ/mol) | ΔG (kJ/mol) |
| --- | --- | --- |
| CC1(S)CCCCCN1 + ClCl (chlorine) -> CC1(S)CCCC(Cl)CN1 + Cl (hydrogen chloride) | -131 | -128 |
| CC1(S)CCCCCN1 + ClCl (chlorine) -> SC1(CCl)CCCCCN1 + Cl (hydrogen chloride) | -122 | -119 |
| CC1(S)CCCCS1 + OO (hydrogen peroxide) -> CC1(S)CCCCS1=O + O (water) | -225 | -218 |
| CC1(S)CCCCS1 + ClCl (chlorine) -> CC1(S)CCC(Cl)CS1 + Cl (hydrogen chloride) | -133 | -130 |
| CC1(S)CCCCS1 + ClCl (chlorine) -> CC1(S)SCCCC1Cl + Cl (hydrogen chloride) | -130 | -126 |
| CC1(S)COCC1C#N + O (water) -> CC1(S)COCC1C(N)=O | -82 | -33 |
| CC1(S)COCC1C#N + C (methane) -> C#N (hydrogen cyanide) + CC1COCC1(C)S | 31 | 31 |
| CC1(S)COCC1C#N + ClCl (chlorine) -> CC1(S)COC(Cl)C1C#N + Cl (hydrogen chloride) | -131 | -128 |
| CC1(S)COCC1C#N + ClCl (chlorine) -> N#CC1COCC1(S)CCl + Cl (hydrogen chloride) | -116 | -112 |
| CC1(S)SCNCCc2c1nc(O)c(S(N)(=O)=O)c2[Si](C)(C)C + ClCl (chlorine) -> CC1(S)SCNCCc2c1nc(O)c(S(N)(=O)=O)c2[Si](C)(C)CCl + Cl (hydrogen chloride) | -101 | -97 |
| CC1(S)SCNCCc2c1nc(O)c(S(N)(=O)=O)c2[Si](C)(C)C + ClCl (chlorine) -> C[Si](C)(C)c1c2c(nc(O)c1S(N)(=O)=O)C(S)(CCl)SCNCC2 + Cl (hydrogen chloride) | -100 | -99 |
| CC1(S)SCNCCc2c1nc(O)c(S(N)(=O)=O)c2[Si](C)(C)C + OO (hydrogen peroxide) -> CC1(S)c2nc(O)c(S(N)(=O)=O)c([Si](C)(C)C)c2CCNCS1=O + O (water) | -208 | -205 |
| CC1(SCc2ccsc2Cl)CCCCCC1 + C (methane) -> CSC1(C)CCCCCC1 + Cc1ccsc1Cl | 20 | 2 |
| CC1(SCc2ccsc2Cl)CCCCCC1 + OO (hydrogen peroxide) -> CC1(S(=O)Cc2ccsc2Cl)CCCCCC1 + O (water) | -220 | -216 |
| CC1(SCc2ccsc2Cl)CCCCCC1 + ClCl (chlorine) -> CC1(SCc2c(Cl)csc2Cl)CCCCCC1 + Cl (hydrogen chloride) | -113 | -110 |
| CC1(SCc2ccsc2Cl)CCCCCC1 + ClCl (chlorine) -> ClCC1(SCc2ccsc2Cl)CCCCCC1 + Cl (hydrogen chloride) | -117 | -113 |